Geometry, computed (gas phase, Å, at the energy minimum)

C#C[C@@H]1C[C@@H]2CC[C@@H](C#N)C[C@]2([C@H](O)[C@H]2CCCCOC2)[C@H](F)C1, C20H28FNO2

Rotational constants (GHz): 0.341, 0.169, 0.137

52
C#C[C@@H]1C[C@@H]2CC[C@@H](C#N)C[C@]2([C@H](O)[C@H]2CCCCOC2)[C@H](F)C1 C20H28FNO2
C -1.15 -1.02 3.83
H -2.00 0.34 -1.68
C 2.70 1.08 0.01
H -1.29 -4.23 -1.55
H -2.15 1.25 3.51
H -3.37 -1.56 -4.15
H 2.44 1.22 -1.04
H 1.17 3.49 2.01
O -1.62 0.60 -0.83
H 0.56 0.01 3.34
C 2.58 2.43 0.77
C 0.02 -0.99 -1.69
H 1.10 -1.15 -1.74
H -2.88 -3.81 -3.26
H 5.69 3.22 2.68
H -0.58 1.92 3.91
C 0.30 0.41 0.58
C 3.80 2.75 1.51
H -1.52 -0.57 1.20
H -0.07 -1.52 1.50
C -1.14 -3.30 -2.10
C -2.46 -2.93 -2.77
C 4.80 3.00 2.13
H -0.37 -3.51 -2.85
H 1.92 -0.92 0.04
C 1.78 0.02 0.58
C -0.38 -0.72 -3.14
H 0.28 1.09 -1.44
C -1.13 1.36 3.15
C -0.48 -0.52 1.53
C -1.14 2.12 1.83
C -2.37 -1.83 -3.81
F 2.22 -0.26 1.88
O -1.79 -0.63 -3.33
C -0.66 -2.24 -1.10
H 2.44 3.22 0.03
H 0.00 2.49 0.08
H 0.02 -1.50 -3.80
C -0.23 0.29 -0.88
H -1.27 3.18 2.02
H 0.04 -2.71 -0.40
H 3.72 0.72 0.05
H 1.59 1.90 2.61
H 0.04 0.23 -3.46
H -1.52 -1.94 -0.51
C 0.12 1.91 1.00
H -1.80 -2.18 -4.67
N -1.71 -1.81 4.47
H -1.99 1.80 1.23
C -0.47 -0.03 2.99
H -3.17 -2.63 -1.99
C 1.36 2.46 1.70

C#C[C@@H]1C[C@@](N)(NC(=O)Nc2cccnc2)[C@H]2CCC[C@@H]12, C16H20N4O

Rotational constants (GHz): 0.611, 0.168, 0.160

41
C#C[C@@H]1C[C@@](N)(NC(=O)Nc2cccnc2)[C@H]2CCC[C@@H]12 C16H20N4O
H -2.89 5.17 -2.33
H 0.45 -0.41 -0.99
H -3.87 3.86 -4.20
H -0.08 0.95 2.43
C -0.07 -0.66 1.10
C 3.22 -1.48 -0.21
C 3.33 -0.16 0.53
H -1.84 -1.66 1.33
N -1.21 -1.42 0.57
C 2.03 0.56 0.16
C 0.79 -3.76 1.35
H -2.83 0.31 -2.41
H 2.16 1.10 -0.78
H 1.39 -0.72 2.67
H 3.91 -2.25 0.13
N -3.39 2.03 -3.39
C 0.97 -0.54 -0.04
H 2.45 -2.66 1.92
H 3.38 -0.33 1.61
H 4.22 0.41 0.25
C -1.09 1.63 0.88
H 0.04 -1.83 2.94
H -0.90 -2.29 0.16
H -1.84 3.97 -0.40
C -2.27 3.43 -1.24
H -0.30 -5.74 1.21
C 1.75 -1.88 0.00
H 1.72 1.30 0.90
H 1.42 -2.59 -0.75
C -2.86 4.09 -2.31
C 1.50 -2.48 1.42
C -3.40 3.36 -3.35
O -1.01 2.78 1.27
H 3.39 -1.32 -1.28
N -0.59 0.58 1.64
N -1.69 1.22 -0.28
C -2.83 1.40 -2.36
H -1.79 0.22 -0.38
C -2.25 2.04 -1.26
C 0.70 -1.41 2.19
C 0.20 -4.81 1.27

C#C[C@@H]1C[C@@](N)(NC(=O)Nc2cccnc2)[C@H]2CCC[C@H]12, C16H20N4O

Rotational constants (GHz): 0.702, 0.155, 0.141

41
C#C[C@@H]1C[C@@](N)(NC(=O)Nc2cccnc2)[C@H]2CCC[C@H]12 C16H20N4O
H 0.31 -1.39 1.43
C 1.42 -1.17 -4.00
N 2.17 -1.28 -5.09
C 1.14 -1.58 -0.35
H -2.93 -1.21 2.35
H 3.55 -2.16 -1.57
C -0.78 -0.07 0.23
H -2.40 0.87 1.22
C 3.96 -2.04 -3.70
N -1.62 -0.38 -0.93
C -2.14 3.97 0.68
N 0.07 -1.22 0.46
C -1.41 1.55 3.52
C -1.26 3.18 0.91
H -1.68 -0.27 4.72
C 1.87 -1.46 -2.71
H 0.40 -0.82 -4.14
C -1.54 0.27 1.52
C -0.21 2.20 1.18
H -2.21 -1.18 -0.72
H 4.98 -2.38 -3.62
H 0.03 -0.92 -1.90
C -2.13 0.21 3.85
C -0.61 1.21 2.27
C -2.00 -0.71 2.60
C 3.42 -1.72 -4.94
H 4.01 -1.81 -5.84
H -0.80 1.90 4.35
H 0.29 0.66 2.55
H -0.29 1.72 -0.97
H -2.23 0.41 -1.13
N 0.96 -1.26 -1.66
H -3.17 0.39 4.10
H -1.25 -1.48 2.77
H -2.91 4.68 0.47
C 0.02 1.26 -0.04
O 2.12 -2.14 0.11
H -2.14 2.32 3.28
H 1.08 1.02 -0.13
C 3.18 -1.91 -2.55
H 0.71 2.74 1.42